Geometry and vibrations, computed (isolated molecules, Å, at the energy minimum)

O=C(O)c1ccc(Cc2ccccc2)cn1, C13H11NO2:

Harmonic vibrations (cm^-1): 13, 22, 45, 97, 106, 166, 219, 272, 283, 339, 389, 410, 416, 477, 483, 528, 586, 628, 640, 661, 704, 712, 743, 746, 781, 804, 835, 854, 860, 881, 922, 941, 960, 989, 1008, 1011, 1019, 1046, 1050, 1100, 1130, 1151, 1173, 1197, 1200, 1229, 1233, 1260, 1306, 1322, 1326, 1343, 1366, 1408, 1444, 1482, 1491, 1521, 1534, 1619, 1634, 1645, 1654, 1835, 3039, 3082, 3168, 3170, 3171, 3184, 3188, 3198, 3209, 3223, 3613
Zero-point energy: 559 kJ/mol
Entropy at 298.15 K (vibrations below 60 cm^-1 counted as 60): 476.5 J/(mol K)
Rotational constants (GHz): 1.484, 0.229, 0.221

27
O=C(O)c1ccc(Cc2ccccc2)cn1 C13H11NO2
O -1.56 0.25 5.18
H 0.36 -1.82 -2.86
N -0.10 -0.36 3.10
H -1.49 -0.61 -0.49
H 1.00 -2.20 -0.65
C -1.94 -0.23 1.58
O -3.42 0.43 3.95
C 1.23 1.93 -2.56
C 0.77 1.42 -3.77
H 2.21 -1.13 0.03
H 1.47 2.98 -2.47
C 0.24 -0.79 0.76
H 0.11 -0.33 -4.82
H 0.66 2.07 -4.63
C 1.06 -0.27 -1.56
C 0.60 -0.77 -2.78
H -3.00 -0.04 1.45
C 0.69 -0.68 2.07
H 1.74 -0.85 2.31
C -2.24 0.21 4.03
C 0.46 0.07 -3.88
H -0.64 0.04 4.96
H 1.71 1.49 -0.52
C 1.37 1.09 -1.46
C -1.39 -0.15 2.85
C 1.19 -1.17 -0.35
C -1.11 -0.55 0.52

O=C(O)c1ccc(F)cn1, C6H4FNO2:

Harmonic vibrations (cm^-1): 96, 110, 195, 312, 354, 395, 428, 513, 532, 598, 650, 696, 730, 762, 807, 862, 880, 935, 998, 1039, 1122, 1142, 1249, 1275, 1301, 1318, 1400, 1440, 1523, 1634, 1646, 1836, 3204, 3216, 3230, 3635
Zero-point energy: 252 kJ/mol
Entropy at 298.15 K (vibrations below 60 cm^-1 counted as 60): 365.9 J/(mol K)
Rotational constants (GHz): 3.906, 0.813, 0.673

14
O=C(O)c1ccc(F)cn1 C6H4FNO2
O 0.35 1.14 2.82
H -2.11 1.30 1.15
H -1.67 -0.35 -2.16
C -0.12 0.33 0.64
C -0.44 1.03 1.93
H 2.34 -1.32 -1.00
C -0.87 -0.31 -1.42
F 0.54 -1.50 -2.87
H 1.88 -0.15 1.21
C 1.39 -0.86 -0.77
N -1.10 0.30 -0.26
C 0.36 -0.90 -1.69
O -1.68 1.52 1.99
C 1.14 -0.23 0.44

O=Cc1ccc(C2CC2)cn1, C9H9NO:

Harmonic vibrations (cm^-1): 58, 84, 144, 157, 242, 244, 331, 385, 428, 494, 546, 594, 647, 741, 754, 797, 833, 858, 859, 914, 926, 958, 998, 1026, 1041, 1054, 1071, 1079, 1133, 1140, 1201, 1207, 1240, 1267, 1301, 1323, 1385, 1394, 1447, 1478, 1514, 1526, 1613, 1638, 1758, 2977, 3146, 3150, 3162, 3174, 3179, 3213, 3234, 3247
Zero-point energy: 421 kJ/mol
Entropy at 298.15 K (vibrations below 60 cm^-1 counted as 60): 400.8 J/(mol K)
Rotational constants (GHz): 3.711, 0.571, 0.515

20
O=Cc1ccc(C2CC2)cn1 C9H9NO
C -0.33 0.89 -1.66
C -0.71 0.40 -0.42
H -1.52 0.82 2.23
C -1.45 -1.38 2.00
C 0.99 0.69 -2.06
C -0.09 -0.80 1.72
C 1.52 -0.39 -0.13
H 2.53 0.96 -3.59
H -1.01 1.40 -2.31
O 0.77 1.79 -4.16
H -0.85 -0.06 3.68
N 1.91 0.07 -1.32
H 2.27 -0.89 0.46
C 0.22 -0.25 0.38
C 1.47 1.19 -3.38
H -1.50 -2.26 2.63
H -1.73 0.54 -0.08
H -2.17 -1.37 1.19
C -1.07 -0.08 2.62
H 0.74 -1.28 2.21